Computed positions (Å) and forces (kJ/mol/Å, ±0.9), a distorted molecule. Atoms in the order of the SMILES, hydrogens last

C=C(C)[C@H](CN(C)C)N=O

Energy above the relaxed shape: 256.2 kJ/mol

atom x y z Fx Fy Fz
C1 -1.918 -1.829 -0.819 -78.2 69.1 154.7
C2 -1.618 -0.656 -0.311 125.3 267.3 137.3
C3 -2.128 -0.016 0.963 -600.8 39.4 -761.2
C4 -0.689 0.210 -1.061 135.7 87.7 -218.9
C5 0.364 1.042 -0.231 271.8 -274.9 -30.6
N6 1.111 0.032 0.704 -301.9 -211.2 -525.2
C7 1.868 0.676 1.574 374.3 556.8 175.0
C8 1.970 -0.998 -0.101 -89.6 322.0 -39.0
N9 -1.400 1.374 -1.737 -29.4 -11.7 -62.2
O10 -1.164 1.462 -2.926 -11.6 -17.7 86.0
H11 -1.465 -2.095 -1.717 25.4 -98.4 -123.3
H12 -2.632 -2.340 -0.225 -47.1 -125.7 -21.5
H13 -2.640 1.019 0.672 83.1 -201.5 40.5
H14 -1.538 0.205 1.649 556.1 132.8 568.9
H15 -2.888 -0.665 1.244 -148.5 -80.2 125.0
H16 -0.353 -0.441 -1.933 56.8 115.9 98.0
H17 1.144 1.720 -0.800 -130.1 -159.5 33.9
H18 -0.106 1.740 0.396 -102.1 63.6 94.2
H19 1.350 1.556 2.119 38.1 -187.3 -20.8
H20 2.719 1.337 1.058 -89.3 -87.1 37.7
H21 2.473 0.025 2.164 -8.7 -37.7 104.2
H22 2.494 -1.535 0.668 16.5 -61.4 -13.7
H23 2.688 -0.410 -0.779 -58.5 -71.7 102.7
H24 1.325 -1.556 -0.783 12.4 -28.4 58.3